Enthalpies of homolysis of CC(C)c1cc(Cc2ccccc2)[nH]n1 (computed, isolated molecules, 298.15 K, machine-learned potential, ±0.6 kcal/mol):

bond: radicals formed | enthalpy of homolysis (kcal/mol)
C-H: CC(C)c1[c]c(Cc2ccccc2)[nH]n1 + [H] | 119.9
C-H: CC(C)c1cc(Cc2cc[c]cc2)[nH]n1 + [H] | 113.0
C-H: CC(C)c1cc(Cc2c[c]ccc2)[nH]n1 + [H] | 112.7
C-H: CC(C)c1cc(Cc2[c]cccc2)[nH]n1 + [H] | 112.7
C-C: C[CH]C + [c]1cc(Cc2ccccc2)[nH]n1 | 106.6
N-H: CC(C)C1=N[N]C(Cc2ccccc2)=C1 + [H] | 102.6
C-H: [CH2]C(C)c1cc(Cc2ccccc2)[nH]n1 + [H] | 101.8
C-C: CC(C)c1c[c][nH]n1 + [CH2]c1ccccc1 | 98.3
C-C: [CH2]c1cc(C(C)C)n[nH]1 + [c]1ccccc1 | 90.8
C-H: C[C](C)c1cc(Cc2ccccc2)[nH]n1 + [H] | 87.2
C-H: CC(C)c1cc([CH]c2ccccc2)[nH]n1 + [H] | 81.9
C-C: [CH3] + C[CH]c1cc(Cc2ccccc2)[nH]n1 | 78.5